Bond dissociation enthalpies, computed (isolated molecules, 298.15 K, ±0.5 kcal/mol)

CC(=O)C(C)(C)CS

bond: radicals formed | bond dissociation enthalpy (kcal/mol)
C-H: [CH2]C(C)(CS)C(C)=O + [H] | 101.4
C-H: [CH2]C(=O)C(C)(C)CS + [H] | 96.5
C-H: CC(=O)C(C)(C)[CH]S + [H] | 94.4
S-H: CC(=O)C(C)(C)C[S] + [H] | 87.6
C-C: [CH3] + CC(C)([C]=O)CS | 84.0
C-C: C[C]=O + C[C](C)CS | 78.7
C-C: C[C](CS)C(C)=O + [CH3] | 77.5
C-S: [CH2]C(C)(C)C(C)=O + [SH] | 75.7
C-C: C[C](C)C(C)=O + [CH2]S | 72.2

N#CN1CCC(O)C1

C-N: [C]#N + OC1CC[N]C1 | 108.2
O-H: N#CN1CCC([O])C1 + [H] | 106.4
C-H: N#CN1C[CH]C(O)C1 + [H] | 99.0
C-H: N#CN1CC[C](O)C1 + [H] | 96.6
C-H: N#CN1[CH]CC(O)C1 + [H] | 94.4
C-O: N#CN1C[CH]CC1 + [OH] | 94.1
C-H: N#CN1[CH]C(O)CC1 + [H] | 92.1

CC(C)C(N)=O

N-H: CC(C)C([NH])=O + [H] | 111.7
C-H: [CH2]C(C)C(N)=O + [H] | 102.1
C-N: CC(C)[C]=O + [NH2] | 98.1
C-H: C[C](C)C(N)=O + [H] | 91.2
C-C: C[CH]C + N[C]=O | 85.3
C-C: [CH3] + C[CH]C(N)=O | 82.7